Reaction energies, computed (gas phase, 298.15 K, ±3 kJ/mol):

reaction: reaction enthalpy (kJ/mol); ΔG (kJ/mol); log10 K
CC(=O)OCCC(C)(C)C + ClCl (chlorine) ⇌ CC(=O)OC(Cl)CC(C)(C)C + Cl (hydrogen chloride): -128.0; -123.6; 21.7
COC(=O)c1ccncc1S(=O)(=O)Nc1ccncn1 + ClCl (chlorine) ⇌ O=C(OCCl)c1ccncc1S(=O)(=O)Nc1ccncn1 + Cl (hydrogen chloride): -114.2; -110.4; 19.3
FC(F)(F)CN=CCC1CC1 + C (methane) ⇌ CC1CC1 (methylcyclopropane) + CC=NCC(F)(F)F: 10.1; 0.1; -0.0
NS(=O)(=O)c1ncsc1C(F)(F)F + C (methane) ⇌ Cc1scnc1S(N)(=O)=O + FC(F)F (fluoroform): -16.7; -27.5; 4.8
C#CC1CC1C=CC=C + Cl (hydrogen chloride) ⇌ C#CC1CC1C(Cl)CC=C: -44.2; -0.6; 0.1
CCc1cc(C=O)no1 + ClCl (chlorine) ⇌ O=Cc1cc(CCCl)on1 + Cl (hydrogen chloride): -113.3; -110.1; 19.3
O=C(C=CC(O)S)c1ccncc1 + O (water) ⇌ O=C(c1ccncc1)C(O)CC(O)S: -47.2; 3.6; -0.6
O=C(Cc1ccccc1)c1cccc(S)c1 + CO (methanol) ⇌ COC(O)(Cc1ccccc1)c1cccc(S)c1: -40.1; 13.9; -2.4